**Calculated conformers (gas phase, atoms numbered as in the SMILES, hydrogens last, ±0.4 kJ/mol)**

CNC(=O)COP(=O)(O)O

conformer,shape,ΔE (kJ/mol)
1,C1-N2-C3-O4 -3°; N2-C3-C5-O6 158°; C3-C5-O6-P7 82°; C5-O6-P7-O8 35°; O6-P7-O9-H17 -104°; hydrogen bond O10-H···O4 1.76 Å,0.0
2,C1-N2-C3-O4 -2°; N2-C3-C5-O6 158°; C3-C5-O6-P7 82°; C5-O6-P7-O8 35°; O6-P7-O9-H17 -104°; hydrogen bond O10-H···O4 1.77 Å,0.1
3,C1-N2-C3-O4 3°; N2-C3-C5-O6 -161°; C3-C5-O6-P7 -80°; C5-O6-P7-O8 -31°; O6-P7-O9-H17 -45°; hydrogen bond O9-H···O4 1.78 Å,2.7
4,C1-N2-C3-O4 -2°; N2-C3-C5-O6 161°; C3-C5-O6-P7 80°; C5-O6-P7-O8 31°; O6-P7-O9-H17 79°; hydrogen bond O10-H···O4 1.78 Å,2.8
5,C1-N2-C3-O4 172°; N2-C3-C5-O6 -177°; C3-C5-O6-P7 -71°; C5-O6-P7-O8 -27°; O6-P7-O9-H17 -47°; hydrogen bond O9-H···O4 1.81 Å,11.1

C#Cc1cccc(NCC=O)c1

conformer,shape,ΔE (kJ/mol)
1,C6-C7-N8-C9 -163°; C7-N8-C9-C10 162°; N8-C9-C10-O11 -6°,0.0
2,C6-C7-N8-C9 -19°; C7-N8-C9-C10 -161°; N8-C9-C10-O11 6°,1.0
3,C6-C7-N8-C9 -165°; C7-N8-C9-C10 -81°; N8-C9-C10-O11 157°,8.3

CCC=[N+]=[N-]

conformer,shape,ΔE (kJ/mol)
1,C1-C2-C3-N4 -115°,0.0
2,C1-C2-C3-N4 0°,0.3

S=C(Cc1ccccc1)OCc1ccco1

conformer,shape,ΔE (kJ/mol)
1,S1-C2-C3-C4 94°; C2-C3-C4-C5 -104°; S1-C2-O10-C11 -11°; C2-O10-C11-C12 -85°; O10-C11-C12-C13 99°,0.0
2,S1-C2-C3-C4 -100°; C2-C3-C4-C5 87°; S1-C2-O10-C11 2°; C2-O10-C11-C12 177°; O10-C11-C12-C13 -103°,0.9
3,S1-C2-C3-C4 -98°; C2-C3-C4-C5 -82°; S1-C2-O10-C11 4°; C2-O10-C11-C12 -179°; O10-C11-C12-C13 110°,1.3
4,S1-C2-C3-C4 -104°; C2-C3-C4-C5 -88°; S1-C2-O10-C11 0°; C2-O10-C11-C12 -88°; O10-C11-C12-C13 101°,1.9
5,S1-C2-C3-C4 104°; C2-C3-C4-C5 -77°; S1-C2-O10-C11 -8°; C2-O10-C11-C12 -77°; O10-C11-C12-C13 -23°,2.6

N#Cc1ccc([C@H]2CC[C@H]2c2cccs2)cc1

conformer,shape,ΔE (kJ/mol)
1,C5-C6-C7-C8 -10°; C9-C10-C11-C12 24°,0.0
2,C5-C6-C7-C8 -8°; C9-C10-C11-C12 -151°,0.0
3,C5-C6-C7-C8 -160°; C9-C10-C11-C12 -139°,1.6

c1csc(CN2CCc3nnccc32)c1

conformer,shape,ΔE (kJ/mol)
1,S3-C4-C5-N6 -66°; C4-C5-N6-C7 -59°,0.0
2,S3-C4-C5-N6 -54°; C4-C5-N6-C7 -61°,0.8
3,S3-C4-C5-N6 -40°; C4-C5-N6-C7 158°,1.6
4,S3-C4-C5-N6 -115°; C4-C5-N6-C7 59°,2.8
5,S3-C4-C5-N6 -150°; C4-C5-N6-C7 -156°,4.5